Tautomers, computed (gas phase, 298.15 K, ±0.3 to 0.7 kcal/mol)

tautomer A	tautomer B	ΔH (A to B) (kcal/mol)	ΔG (A to B) (kcal/mol)	B at equilibrium (%)
CS(=O)(=O)CC(=CO)C(F)F	CS(=O)(=O)CC(C=O)C(F)F	1.3	0.5	31
CS(=O)C(=CO)Cc1ccc([N+](=O)[O-])cc1	CS(=O)C(C=O)Cc1ccc([N+](=O)[O-])cc1	-0.5	-1.7	95
C=C(O)CC(C=O)CSC	CSCC(C=O)CC(C)=O	-13.0	-13.4	>99
CSCC(=CO)CC(C)=O	CSCC(C=O)CC(C)=O	-3.2	-3.7	>99
C=C(O)CC(=CO)CSC	CSCC(C=O)CC(C)=O	-17.0	-17.9	>99
CSCC(C=O)C=C(C)O	CSCC(C=O)CC(C)=O	-10.3	-10.6	>99
CSCC(F)=CO	CSCC(F)C=O	-5.6	-5.8	>99